# Computed conformers (gas phase, atoms numbered as in the SMILES, hydrogens last, from a machine-learned potential, ±0.1 kcal/mol)

## C[C@H]1[C@H]2CNO[C@H]2S[C@@H]1CS[C@H]1C[C@H]2CNCCC[C@@H]21

conformer: shape, relative energy (kcal/mol)
- 1: S8-C9-C10-S11 56°; C9-C10-S11-C12 67°; C10-S11-C12-C13 160°, 0.00
- 2: S8-C9-C10-S11 58°; C9-C10-S11-C12 65°; C10-S11-C12-C13 154°, 0.00
- 3: S8-C9-C10-S11 53°; C9-C10-S11-C12 77°; C10-S11-C12-C13 -166°, 1.43
- 4: S8-C9-C10-S11 51°; C9-C10-S11-C12 55°; C10-S11-C12-C13 64°, 4.98
- 5: S8-C9-C10-S11 -67°; C9-C10-S11-C12 90°; C10-S11-C12-C13 65°, 5.41

## C[C@H]1[C@H]2CNO[C@@H]2S[C@H]1CS[C@H]1C[C@@H]2CNCCC[C@@H]21

- 1: S8-C9-C10-S11 -176°; C9-C10-S11-C12 100°; C10-S11-C12-C13 -47°, 0.00
- 2: S8-C9-C10-S11 -172°; C9-C10-S11-C12 -173°; C10-S11-C12-C13 73°, 0.03
- 3: S8-C9-C10-S11 -176°; C9-C10-S11-C12 69°; C10-S11-C12-C13 173°, 0.05
- 4: S8-C9-C10-S11 -57°; C9-C10-S11-C12 -65°; C10-S11-C12-C13 82°, 0.25
- 5: S8-C9-C10-S11 -173°; C9-C10-S11-C12 -174°; C10-S11-C12-C13 -51°, 0.82

## C[C@H]1[C@H]2CNO[C@@H]2S[C@@H]1CS[C@@H]1C[C@H]2CNCCC[C@@H]21

- 1: S8-C9-C10-S11 170°; C9-C10-S11-C12 -81°; C10-S11-C12-C13 -76°, 0.00
- 2: S8-C9-C10-S11 168°; C9-C10-S11-C12 -81°; C10-S11-C12-C13 -77°, 0.77
- 3: S8-C9-C10-S11 169°; C9-C10-S11-C12 179°; C10-S11-C12-C13 -75°, 1.02
- 4: S8-C9-C10-S11 -72°; C9-C10-S11-C12 97°; C10-S11-C12-C13 179°, 1.59
- 5: S8-C9-C10-S11 168°; C9-C10-S11-C12 -177°; C10-S11-C12-C13 45°, 2.48

## C[C@H]1[C@H](Cc2ccnnn2)NCC[C@H]1P(C)C

- 1: C2-C3-C4-C5 -49°; C3-C4-C5-C6 -65°; C13-C14-P15-C16 -145°; C1 on C2 equatorial; C4 on C3 equatorial; P15 on C14 axial, 0.00
- 2: C2-C3-C4-C5 57°; C3-C4-C5-C6 77°; C13-C14-P15-C16 -74°; C1 on C2 axial; C4 on C3 axial; P15 on C14 equatorial, 0.15
- 3: C2-C3-C4-C5 174°; C3-C4-C5-C6 -92°; C13-C14-P15-C16 -74°; C1 on C2 axial; C4 on C3 axial; P15 on C14 equatorial, 0.28
- 4: C2-C3-C4-C5 61°; C3-C4-C5-C6 -111°; C13-C14-P15-C16 -73°; C1 on C2 axial; C4 on C3 axial; P15 on C14 equatorial, 0.81
- 5: C2-C3-C4-C5 -67°; C3-C4-C5-C6 -92°; C13-C14-P15-C16 -146°; C1 on C2 equatorial; C4 on C3 equatorial; P15 on C14 axial, 0.85

## C[C@H]1[C@@H](Cc2ccnnn2)NCC[C@H]1P(C)C

- 1: C2-C3-C4-C5 -171°; C3-C4-C5-C6 -104°; C13-C14-P15-C16 -74°; C1 on C2 axial; C4 on C3 equatorial; P15 on C14 equatorial, 0.00
- 2: C2-C3-C4-C5 -56°; C3-C4-C5-C6 120°; C13-C14-P15-C16 -174°; C1 on C2 axial; C4 on C3 equatorial; P15 on C14 equatorial, 0.12
- 3: C2-C3-C4-C5 -171°; C3-C4-C5-C6 -169°; C13-C14-P15-C16 -174°; C1 on C2 axial; C4 on C3 equatorial; P15 on C14 equatorial, 0.47
- 4: C2-C3-C4-C5 -59°; C3-C4-C5-C6 -77°; C13-C14-P15-C16 -176°; C1 on C2 axial; C4 on C3 equatorial; P15 on C14 equatorial, 0.58
- 5: C2-C3-C4-C5 -156°; C3-C4-C5-C6 -39°; C13-C14-P15-C16 -172°; C1 on C2 axial; C4 on C3 equatorial; P15 on C14 equatorial, 0.74

## C[C@H]1[C@@H](Cc2ccnnn2)NCC[C@@H]1P(C)C

- 1: C2-C3-C4-C5 -170°; C3-C4-C5-C6 -89°; C13-C14-P15-C16 48°; C1 on C2 equatorial; C4 on C3 axial; P15 on C14 equatorial, 0.00
- 2: C2-C3-C4-C5 -171°; C3-C4-C5-C6 -95°; C13-C14-P15-C16 -63°; C1 on C2 equatorial; C4 on C3 axial; P15 on C14 equatorial, 0.34
- 3: C2-C3-C4-C5 171°; C3-C4-C5-C6 67°; C13-C14-P15-C16 47°; C1 on C2 equatorial; C4 on C3 axial; P15 on C14 equatorial, 0.48
- 4: C2-C3-C4-C5 -83°; C3-C4-C5-C6 -61°; C13-C14-P15-C16 48°; C1 on C2 equatorial; C4 on C3 axial; P15 on C14 equatorial, 1.85
- 5: C2-C3-C4-C5 -166°; C3-C4-C5-C6 -84°; C13-C14-P15-C16 167°; C1 on C2 equatorial; C4 on C3 axial; P15 on C14 equatorial, 2.15